Computed positions (Å), relaxed molecules. Atoms in the order of the SMILES, hydrogens last

atom,x (Å),y (Å),z (Å)
C1,-0.017,0.013,-3.092
C2,-0.738,-0.891,-2.139
O3,-1.660,-0.516,-1.447
C4,-0.247,-2.326,-2.061
C5,-0.755,-3.011,-0.813
O6,-1.580,-3.888,-0.863
C7,-0.160,-2.616,0.537
C8,0.333,-1.199,0.624
O9,1.204,-0.735,-0.067
O10,-0.322,-0.513,1.578
C11,-0.004,0.845,1.697
C12,0.843,1.239,2.718
C13,1.111,2.595,2.876
C14,0.536,3.526,2.018
C15,-0.313,3.104,1.000
C16,-0.592,1.752,0.832
H17,-0.577,0.932,-3.231
H18,0.150,-0.482,-4.049
H19,0.958,0.239,-2.658
H20,-0.629,-2.870,-2.926
H21,0.844,-2.331,-2.094
H22,0.710,-3.262,0.679
H23,-0.892,-2.836,1.305
H24,1.278,0.498,3.371
H25,1.770,2.920,3.668
H26,0.749,4.578,2.144
H27,-0.763,3.828,0.336
H28,-1.248,1.395,0.051

Bonds of each atom but hydrogen, with their lengths:
C1: C2 1.498, H17 1.085, H18 1.090, H19 1.091
C2: C1 1.498, O3 1.212, C4 1.519
O3: C2 1.212
C4: C2 1.519, C5 1.512, H20 1.091, H21 1.092
C5: C4 1.512, O6 1.205, C7 1.527
O6: C5 1.205
C7: C5 1.527, C8 1.503, H22 1.093, H23 1.084
C8: C7 1.503, O9 1.205, O10 1.345
O9: C8 1.205
O10: C8 1.345, C11 1.400
C11: O10 1.400, C12 1.384, C16 1.384
C12: C11 1.384, C13 1.391, H24 1.079
C13: C12 1.391, C14 1.391, H25 1.080
C14: C13 1.391, C15 1.391, H26 1.081
C15: C14 1.391, C16 1.391, H27 1.081
C16: C11 1.384, C15 1.391, H28 1.081

Double bonds: C2=O3, C5=O6, C8=O9
Aromatic bonds: C11:C12, C11:C16, C12:C13, C13:C14, C14:C15, C15:C16

SMILES: CC(=O)CC(=O)CC(=O)Oc1ccccc1


atom,x (Å),y (Å),z (Å)
C1,2.258,-0.058,-0.489
O2,1.563,-0.876,0.438
C3,1.227,-0.166,1.604
C4,0.151,0.877,1.367
N5,-0.998,0.714,0.859
C6,-1.374,-0.614,0.439
C7,-1.094,-0.851,-1.029
O8,-0.587,-0.076,-1.794
O9,-1.504,-2.083,-1.372
C10,-1.265,-2.427,-2.739
O11,0.558,2.087,1.789
C12,-0.394,3.140,1.632
H13,2.483,-0.678,-1.351
H14,3.188,0.311,-0.048
H15,1.642,0.784,-0.812
H16,2.101,0.335,2.029
H17,0.864,-0.900,2.323
H18,-0.879,-1.422,0.985
H19,-2.447,-0.738,0.584
H20,-1.615,-3.447,-2.849
H21,-0.204,-2.358,-2.965
H22,-1.814,-1.759,-3.398
H23,0.095,4.030,2.014
H24,-1.298,2.921,2.196
H25,-0.657,3.258,0.584

Bonds of each atom but hydrogen, with their lengths:
C1: O2 1.418, H13 1.085, H14 1.093, H15 1.092
O2: C1 1.418, C3 1.406
C3: O2 1.406, C4 1.517, H16 1.093, H17 1.090
C4: C3 1.517, N5 1.267, O11 1.345
N5: C4 1.267, C6 1.443
C6: N5 1.443, C7 1.513, H18 1.094, H19 1.090
C7: C6 1.513, O8 1.201, O9 1.343
O8: C7 1.201
O9: C7 1.343, C10 1.430
C10: O9 1.430, H20 1.084, H21 1.087, H22 1.087
O11: C4 1.345, C12 1.428
C12: O11 1.428, H23 1.085, H24 1.088, H25 1.087

Double bonds: C4=N5, C7=O8

SMILES: COC/C(=N\CC(=O)OC)OC


atom,x (Å),y (Å),z (Å)
N1,0.944,0.688,-1.605
C2,0.833,-0.077,-0.356
C3,0.564,0.870,0.772
C4,-0.531,0.806,1.528
O5,-1.510,-0.139,1.411
C6,-1.309,-1.076,0.440
C7,-0.251,-1.118,-0.368
H8,0.035,1.064,-1.847
H9,1.224,0.079,-2.364
H10,1.807,-0.552,-0.215
H11,1.267,1.669,0.953
H12,-0.754,1.498,2.324
H13,-2.116,-1.792,0.419
H14,-0.202,-1.920,-1.093

Bonds of each atom but hydrogen, with their lengths:
N1: C2 1.469, H8 1.013, H9 1.013
C2: N1 1.469, C3 1.497, C7 1.503, H10 1.093
C3: C2 1.497, C4 1.332, H11 1.080
C4: C3 1.332, O5 1.366, H12 1.078
O5: C4 1.366, C6 1.364
C6: O5 1.364, C7 1.332, H13 1.079
C7: C2 1.503, C6 1.332, H14 1.082

Double bonds: C3=C4, C6=C7

SMILES: NC1C=COC=C1


atom,x (Å),y (Å),z (Å)
C1,-1.807,-1.835,3.572
C2,-1.586,-0.931,2.392
C3,-2.488,-0.903,1.331
C4,-2.295,-0.045,0.252
C5,-1.202,0.812,0.212
C6,-0.989,1.761,-0.942
O7,0.346,1.773,-1.405
C8,0.697,0.561,-2.052
C9,2.136,0.625,-2.445
C10,2.900,-0.665,-2.552
C11,3.170,0.282,-1.416
C12,-0.292,0.784,1.269
C13,-0.481,-0.079,2.339
H14,-0.860,-2.139,4.017
H15,-2.385,-1.326,4.345
H16,-2.354,-2.730,3.286
H17,-3.344,-1.566,1.343
H18,-3.002,-0.048,-0.569
H19,-1.196,2.785,-0.630
H20,-1.677,1.508,-1.757
H21,0.054,0.419,-2.930
H22,0.539,-0.289,-1.378
H23,2.387,1.403,-3.151
H24,2.370,-1.579,-2.327
H25,3.640,-0.750,-3.332
H26,2.810,0.004,-0.436
H27,4.098,0.833,-1.424
H28,0.574,1.432,1.236
H29,0.238,-0.092,3.149

Bonds of each atom but hydrogen, with their lengths:
C1: C2 1.503, H14 1.090, H15 1.091, H16 1.087
C2: C1 1.503, C3 1.393, C13 1.396
C3: C2 1.393, C4 1.392, H17 1.083
C4: C3 1.392, C5 1.389, H18 1.083
C5: C4 1.389, C6 1.509, C12 1.395
C6: C5 1.509, O7 1.413, H19 1.090, H20 1.096
O7: C6 1.413, C8 1.418
C8: O7 1.418, C9 1.493, H21 1.097, H22 1.096
C9: C8 1.493, C10 1.503, C11 1.499, H23 1.080
C10: C9 1.503, C11 1.503, H24 1.080, H25 1.079
C11: C9 1.499, C10 1.503, H26 1.080, H27 1.079
C12: C5 1.395, C13 1.388, H28 1.082
C13: C2 1.396, C12 1.388, H29 1.083

Aromatic bonds: C2:C3, C2:C13, C3:C4, C4:C5, C5:C12, C12:C13

SMILES: Cc1ccc(COCC2CC2)cc1


atom,x (Å),y (Å),z (Å)
C1,-0.350,-3.598,-1.961
O2,-0.702,-2.650,-0.943
C3,0.310,-1.887,-0.528
O4,1.444,-1.990,-0.925
C5,-0.146,-0.853,0.474
C6,0.958,-0.472,1.463
C7,1.665,0.739,0.831
C8,0.555,1.508,0.120
S9,-0.254,2.649,1.301
C10,-1.432,3.389,0.172
O11,-1.034,1.815,2.250
C12,-0.438,0.435,-0.309
O13,-1.297,0.570,-1.141
H14,-1.260,-4.146,-2.172
H15,0.001,-3.078,-2.848
H16,0.431,-4.263,-1.603
H17,-1.073,-1.180,0.940
H18,1.649,-1.293,1.634
H19,0.499,-0.183,2.404
H20,2.388,0.398,0.091
H21,2.188,1.348,1.567
H22,0.873,2.117,-0.726
H23,-2.037,4.056,0.780
H24,-2.045,2.615,-0.283
H25,-0.893,3.957,-0.585

Bonds of each atom but hydrogen, with their lengths:
C1: O2 1.435, H14 1.083, H15 1.086, H16 1.086
O2: C1 1.435, C3 1.334
C3: O2 1.334, O4 1.206, C5 1.510
O4: C3 1.206
C5: C3 1.510, C6 1.530, C12 1.535, H17 1.088
C6: C5 1.530, C7 1.538, H18 1.087, H19 1.086
C7: C6 1.538, C8 1.526, H20 1.089, H21 1.089
C8: C7 1.526, S9 1.831, C12 1.524, H22 1.090
S9: C8 1.831, C10 1.792, O11 1.485
C10: S9 1.792, H23 1.087, H24 1.087, H25 1.089
O11: S9 1.485
C12: C5 1.535, C8 1.524, O13 1.203
O13: C12 1.203

Double bonds: C3=O4, S9=O11, C12=O13

SMILES: COC(=O)[C@H]1CC[C@H]([S@@](C)=O)C1=O


atom,x (Å),y (Å),z (Å)
C1,0.997,0.433,3.001
C2,0.635,1.482,2.529
C3,0.171,2.706,1.879
C4,-0.032,2.499,0.372
C5,-0.540,3.762,-0.254
C6,0.137,4.466,-1.158
N7,-0.994,1.420,0.184
C8,-1.157,0.948,-1.121
C9,-1.458,-0.308,-1.473
C10,-1.620,-1.458,-0.520
C11,-0.407,-2.360,-0.462
C12,0.849,-1.836,-0.151
C13,1.965,-2.659,-0.079
C14,1.845,-4.023,-0.329
C15,0.602,-4.555,-0.648
C16,-0.516,-3.725,-0.710
H17,1.321,-0.482,3.431
H18,-0.775,3.021,2.323
H19,0.894,3.507,2.031
H20,0.943,2.253,-0.072
H21,-1.522,4.085,0.076
H22,1.109,4.139,-1.506
H23,-0.258,5.381,-1.573
H24,-0.841,0.679,0.853
H25,-1.059,1.713,-1.879
H26,-1.578,-0.514,-2.527
H27,-1.842,-1.090,0.485
H28,-2.485,-2.054,-0.815
H29,0.955,-0.773,0.030
H30,2.929,-2.236,0.167
H31,2.714,-4.664,-0.281
H32,0.499,-5.611,-0.850
H33,-1.483,-4.145,-0.956

Bonds of each atom but hydrogen, with their lengths:
C1: C2 1.206, H17 1.062
C2: C1 1.206, C3 1.461
C3: C2 1.461, C4 1.535, H18 1.091, H19 1.090
C4: C3 1.535, C5 1.498, N7 1.458, H20 1.099
C5: C4 1.498, C6 1.331, H21 1.085
C6: C5 1.331, H22 1.083, H23 1.080
N7: C4 1.458, C8 1.397, H24 1.010
C8: N7 1.397, C9 1.339, H25 1.081
C9: C8 1.339, C10 1.502, H26 1.081
C10: C9 1.502, C11 1.513, H27 1.093, H28 1.091
C11: C10 1.513, C12 1.396, C16 1.392
C12: C11 1.396, C13 1.389, H29 1.083
C13: C12 1.389, C14 1.392, H30 1.081
C14: C13 1.392, C15 1.389, H31 1.081
C15: C14 1.389, C16 1.394, H32 1.080
C16: C11 1.392, C15 1.394, H33 1.083

Double bonds: C5=C6, C8=C9
Triple bond: C1#C2
Aromatic bonds: C11:C12, C11:C16, C12:C13, C13:C14, C14:C15, C15:C16

SMILES: C#CC[C@H](C=C)N/C=C\Cc1ccccc1